**Geometry (calculated, isolated molecules, Å, at the energy minimum)**

24
C11H10N2O
H 1.742 -0.027 0.564
H 0.376 -3.532 -0.134
C -1.079 1.948 -1.140
C -0.582 0.960 -0.301
N 0.685 -2.212 2.739
C 1.595 -0.397 -0.452
C -1.701 3.060 -0.584
H 2.253 0.164 -1.110
C 0.118 -0.254 -0.843
H 1.919 -2.251 -1.528
H -2.092 3.841 -1.224
C 0.639 -2.382 1.595
C -0.525 -1.565 -0.375
O -1.688 -1.847 -0.424
C -0.746 1.139 1.072
C -1.386 2.283 1.528
H 2.765 -2.199 0.022
C 1.856 -1.906 -0.496
H -0.988 1.859 -2.214
H -0.394 0.402 1.783
N -1.860 3.242 0.727
H 0.026 -0.261 -1.933
C 0.594 -2.503 0.139
H -1.527 2.437 2.590
SMILES: N#C[C@@H]1CC[C@H](c2ccncc2)C1=O

31
C8H19NO2Si
C 3.266 0.195 -0.997
H 0.789 0.254 3.438
H 0.105 -1.376 -4.269
O 1.450 1.536 -1.817
Si -0.905 0.225 1.639
H -2.241 0.443 3.719
H 0.668 -1.354 2.726
H 3.382 -0.284 -0.028
C -1.193 -0.774 0.064
H 3.873 1.091 -1.063
H 0.136 0.152 -3.698
H -1.669 -1.153 -2.603
C 1.831 0.539 -1.256
H -0.012 2.262 0.523
C -2.348 -0.105 2.782
H -2.252 -0.682 -0.196
H -3.292 0.196 2.325
C -0.601 -1.209 -2.358
C 0.673 -0.287 2.497
H -0.712 2.647 2.096
H 3.581 -0.512 -1.763
H -1.762 2.358 0.711
H -0.378 -2.243 -2.091
O 1.018 -0.421 -0.776
H 1.546 -0.084 1.877
C -0.839 2.039 1.199
N 0.285 -0.817 -3.448
H -2.420 -1.166 3.027
H -0.589 0.703 -1.387
C -0.376 -0.337 -1.136
H -1.015 -1.836 0.264
SMILES: CC(=O)O[C@@H](CN)C[Si](C)(C)C

30
C10H18OS
H -0.762 0.982 0.637
H -0.636 2.817 -0.865
H -2.602 -1.337 -0.207
H 1.719 2.248 -3.396
H 1.944 -0.575 2.455
C 0.136 -1.601 1.968
C 0.943 2.013 -2.674
H 0.143 -1.996 2.985
C 0.070 0.936 -0.070
H -1.356 0.529 -1.627
C -1.631 -1.759 0.064
C 0.991 -0.331 1.980
H -1.960 -2.058 2.142
C -0.411 0.109 -1.268
H 2.019 1.134 0.817
C -0.598 -1.378 -0.994
C 0.298 2.390 -0.476
H 0.608 2.971 0.391
C -1.325 -1.415 1.530
H -1.748 -2.843 -0.001
H 0.370 -1.812 -0.737
H -0.009 2.445 -3.000
H 0.505 0.401 2.634
O 1.321 2.559 -1.441
H -1.640 -0.397 1.762
H 0.617 -2.365 1.351
C 1.295 0.336 0.639
S 0.788 0.212 -2.638
H -0.893 -1.849 -1.935
H 1.802 -0.365 -0.026
SMILES: C1CCC[C@@H]2SCOC[C@@H]2CC1

48
C16H25FN2OS3
N 0.953 3.416 -1.811
S 1.894 -0.508 4.120
H -3.251 0.242 2.619
O -1.052 0.840 3.809
H 0.148 -2.182 4.086
C -1.536 -1.030 2.387
C -0.818 -0.310 3.520
S -3.784 -1.012 0.722
C -2.641 -1.604 -0.545
C 0.215 -0.350 0.649
H 0.438 2.244 -0.178
N -3.414 -2.356 -1.486
H -0.026 -0.977 5.370
H -1.786 -3.170 -2.624
C 2.845 1.162 0.302
H -1.990 -1.928 2.820
S -1.287 -2.644 0.144
H -2.532 -1.690 -3.250
H 0.220 -2.144 1.829
C 1.599 3.156 -3.094
H 0.888 2.918 -3.892
H 2.079 -1.411 0.513
C 2.272 0.315 -0.747
H 3.648 2.454 1.985
H 3.104 -0.161 -1.274
C -0.517 -1.504 1.334
H 2.194 4.014 -3.400
H 2.042 -0.829 2.830
H 0.255 4.144 -1.789
C 1.430 -0.818 -0.139
H 1.106 -1.478 -0.945
C 0.197 -1.120 4.314
H -0.477 0.172 -0.011
F -0.778 1.829 -1.708
H -2.213 0.715 1.298
C -2.732 -2.633 -2.744
H -2.199 -0.749 -1.058
H 0.531 0.374 1.409
C 2.439 1.940 -2.730
H 2.756 1.359 -3.593
H -3.392 -3.222 -3.375
C 0.532 2.192 -1.259
C 1.514 1.141 -1.799
C -2.633 -0.148 1.812
H 3.320 2.265 -2.176
H 0.916 0.446 -2.392
C 3.271 1.847 1.199
H -3.751 -3.207 -1.053
SMILES: C#C[C@@H](CC[C@@H]1S[C@@H](NC)SC[C@@H]1C(=O)CS)[C@@H]1CCN[C@H]1F

37
C12H23NO
H 1.908 3.367 -0.115
H -0.462 1.413 -0.907
H -0.776 3.068 2.321
H -3.482 -4.476 -0.023
C -0.460 -1.296 -0.929
H 1.931 1.756 -1.490
H 2.512 1.493 1.470
H -2.780 -4.047 1.531
H 0.888 4.163 1.075
C -2.575 -4.131 0.465
N -0.951 -2.584 -0.470
H 2.219 -0.287 -2.847
H 2.371 0.390 -0.478
H 0.587 -0.824 0.875
H 0.572 0.309 -2.937
H 1.615 2.379 2.697
H -1.088 -0.267 0.826
H -1.644 2.502 0.892
H 0.215 3.706 -0.490
H -0.296 -3.334 -0.346
H -1.168 1.362 2.151
H 0.545 -2.138 -2.636
H -1.257 -0.858 -1.533
C 0.483 2.048 0.891
H -1.780 -4.858 0.312
C 0.316 1.008 -0.246
O -3.064 -1.866 -0.123
H 1.549 -1.994 -1.193
C 1.571 0.805 -1.099
C 1.308 -0.144 -2.265
C -0.856 2.250 1.604
C -2.235 -2.759 -0.066
C 0.778 -1.491 -1.789
C -0.175 -0.358 0.241
H 1.252 0.682 2.408
C 1.528 1.617 1.921
C 0.902 3.396 0.300
SMILES: CC(=O)N[C@@H]1CCC[C@H](C(C)(C)C)C1

13
C3H7ClO2
C 0.235 -0.330 0.437
H 0.599 -0.730 -1.615
C 0.830 1.065 0.455
H -0.817 2.060 0.611
C -0.249 -0.764 -0.931
H 1.675 1.084 -0.234
Cl -1.158 -0.378 1.584
H -1.481 -2.138 -0.364
O -0.715 -2.095 -0.941
H -1.005 -0.064 -1.291
H 1.201 1.287 1.458
O -0.069 2.054 0.007
H 0.952 -1.051 0.824
SMILES: OCC(Cl)CO